**Tautomeric equilibria (calculated, isolated molecules, 298.15 K, ±1.5 kJ/mol)**

tautomer A: tautomer B | ΔH (A to B) (kJ/mol) | ΔG (A to B) (kJ/mol) | B at equilibrium (%)
- O=C(O)CC(Cl)Cl: OC(O)=CC(Cl)Cl | 97 | 97 | <1
- O=CC(Cl)CCCO: OC=C(Cl)CCCO | 17 | 14 | <1
- O=CCC(Cl)C(F)F: OC=CC(Cl)C(F)F | 38 | 38 | <1